Conformers of CC[C@H]1N[C@H]2CCCC[C@H]2[C@H](C(C)=O)S1 (calculated, gas phase, atoms numbered as in the SMILES, hydrogens last, from a machine-learned potential, ±0.1 kcal/mol)

conformer	shape	energy above the lowest (kcal/mol)
1	C1-C2-C3-N4 175°; C10-C11-C12-C13 177°; C2 on C3 equatorial; C6 on C5 equatorial; C9 on C10 axial; C12 on C11 axial; N4 on C5 axial; C11 on C10 equatorial	0.00
2	C1-C2-C3-N4 65°; C10-C11-C12-C13 178°; C2 on C3 equatorial; C6 on C5 equatorial; C9 on C10 axial; C12 on C11 axial; N4 on C5 axial; C11 on C10 equatorial	0.14
3	C1-C2-C3-N4 -58°; C10-C11-C12-C13 158°; C2 on C3 equatorial; C6 on C5 equatorial; C9 on C10 axial; C12 on C11 axial; N4 on C5 axial; C11 on C10 equatorial	0.45
4	C1-C2-C3-N4 -59°; C10-C11-C12-C13 177°; C2 on C3 equatorial; C6 on C5 equatorial; C9 on C10 axial; C12 on C11 axial; N4 on C5 axial; C11 on C10 equatorial	0.58